**Calculated reaction thermochemistry (gas phase, 298.15 K, machine-learned potential, ±0.6 kcal/mol)**

| reaction | type | heat of reaction (kcal/mol) | Gibbs energy of reaction (kcal/mol) | log10 K |
| --- | --- | --- | --- | --- |
| CN(C)c1nccc(C(N)=O)n1 + ClCl (chlorine) = CN(C)c1nc(Cl)cc(C(N)=O)n1 + Cl (hydrogen chloride) | chlorination of the aromatic ring | -31.3 | -30.9 | 22.7 |
| NN=CC=CB(O)O + Br (hydrogen bromide) = NN=CCC(Br)B(O)O | addition of hydrogen bromide to the C=C bond | -12.2 | -1.7 | 1.2 |
| NN=CC=CB(O)O + O (water) = NN=CCC(O)B(O)O | addition of water to the C=C bond | -5.5 | 5.4 | -3.9 |